Geometry and vibrations of COC(=O)/C=C\C=C/[C@H]1CO1, C8H10O3, computed (gas phase, Å, at the energy minimum)

21
C8H10O3
C -1.7578 1.4483 -0.3326
C -0.2858 1.5241 -0.3942
H 0.7134 -2.8992 0.3387
O -2.4343 0.4666 -0.1368
C 0.1931 -0.9007 -0.0116
O -2.2855 2.6710 -0.5315
H -3.9813 3.7487 -0.6484
O 3.2576 -2.8890 -0.3478
C 3.3384 -2.6722 1.0566
H 2.8242 -3.4068 1.6638
H 0.1148 2.5105 -0.5753
H 4.3042 -2.3423 1.4174
H -4.0765 2.3588 0.4700
H 2.9877 -0.8155 -0.0373
H 1.6107 0.7148 -0.3174
C 0.5556 0.4835 -0.2463
C 2.5465 -1.7713 0.2116
C -3.7146 2.7099 -0.4929
H -0.8607 -1.1313 0.0089
C 1.0814 -1.8919 0.1828
H -4.1311 2.0842 -1.2779

Frequencies (harmonic, cm-1): 29, 48, 62, 96, 152, 167, 174, 251, 259, 336, 367, 370, 505, 515, 654, 714, 769, 816, 845, 848, 851, 907, 953, 998, 1028, 1035, 1054, 1094, 1157, 1159, 1179, 1186, 1216, 1234, 1260, 1281, 1297, 1359, 1423, 1472, 1493, 1496, 1508, 1526, 1647, 1693, 1772, 3065, 3109, 3146, 3159, 3169, 3179, 3179, 3206, 3209, 3226
Zero-point energy: 4.581 eV
Entropy at 298.15 K (vibrations below 60 cm^-1 counted as 60): 446.9 J/(mol K)
Rotational constants (GHz): 5.255, 0.347, 0.333